Enthalpies of homolysis (computed, isolated molecules, 298.15 K, machine-learned potential, ±0.6 kcal/mol):

N#CC(O)(CC(F)F)c1ccc(C(F)(F)F)cc1

| bond | radicals formed | enthalpy of homolysis (kcal/mol) |
| --- | --- | --- |
| C-F | N#CC(O)(C[CH]F)c1ccc(C(F)(F)F)cc1 + [F] | 120.3 |
| C-F | N#CC(O)(CC(F)F)c1ccc([C](F)F)cc1 + [F] | 118.7 |
| C-H | N#CC(O)(CC(F)F)c1c[c]c(C(F)(F)F)cc1 + [H] | 114.4 |
| C-H | N#CC(O)(CC(F)F)c1[c]cc(C(F)(F)F)cc1 + [H] | 113.6 |
| O-H | N#CC([O])(CC(F)F)c1ccc(C(F)(F)F)cc1 + [H] | 110.6 |
| C-C | N#CC(O)(CC(F)F)c1cc[c]cc1 + F[C](F)F | 110.1 |
| C-H | N#CC(O)([CH]C(F)F)c1ccc(C(F)(F)F)cc1 + [H] | 103.7 |
| C-H | N#CC(O)(C[C](F)F)c1ccc(C(F)(F)F)cc1 + [H] | 102.5 |
| C-C | [C]#N + O[C](CC(F)F)c1ccc(C(F)(F)F)cc1 | 98.0 |
| C-C | [CH2]C(O)(C#N)c1ccc(C(F)(F)F)cc1 + F[CH]F | 96.2 |
| C-C | N#C[C](O)CC(F)F + FC(F)(F)c1cc[c]cc1 | 89.0 |
| C-O | N#C[C](CC(F)F)c1ccc(C(F)(F)F)cc1 + [OH] | 75.7 |
| C-C | N#C[C](O)c1ccc(C(F)(F)F)cc1 + [CH2]C(F)F | 69.0 |

N#CC(O)(CC(N)=O)c1ccc(C(F)(F)F)cc1

| bond | radicals formed | enthalpy of homolysis (kcal/mol) |
| --- | --- | --- |
| C-F | N#CC(O)(CC(N)=O)c1ccc([C](F)F)cc1 + [F] | 119.0 |
| N-H | N#CC(O)(CC([NH])=O)c1ccc(C(F)(F)F)cc1 + [H] | 114.7 |
| C-H | N#CC(O)(CC(N)=O)c1c[c]c(C(F)(F)F)cc1 + [H] | 114.2 |
| C-H | N#CC(O)(CC(N)=O)c1[c]cc(C(F)(F)F)cc1 + [H] | 114.2 |
| O-H | N#CC([O])(CC(N)=O)c1ccc(C(F)(F)F)cc1 + [H] | 113.1 |
| C-C | N#CC(O)(CC(N)=O)c1cc[c]cc1 + F[C](F)F | 110.4 |
| C-N | N#CC(O)(C[C]=O)c1ccc(C(F)(F)F)cc1 + [NH2] | 103.0 |
| C-H | N#CC(O)([CH]C(N)=O)c1ccc(C(F)(F)F)cc1 + [H] | 98.8 |
| C-C | [C]#N + NC(=O)C[C](O)c1ccc(C(F)(F)F)cc1 | 98.7 |
| C-C | [CH2]C(O)(C#N)c1ccc(C(F)(F)F)cc1 + N[C]=O | 92.5 |
| C-C | N#C[C](O)CC(N)=O + FC(F)(F)c1cc[c]cc1 | 89.0 |
| C-O | N#C[C](CC(N)=O)c1ccc(C(F)(F)F)cc1 + [OH] | 78.4 |
| C-C | N#C[C](O)c1ccc(C(F)(F)F)cc1 + [CH2]C(N)=O | 68.3 |

N#CC(O)(CC1CCC1)C(F)(F)F

| bond | radicals formed | enthalpy of homolysis (kcal/mol) |
| --- | --- | --- |
| C-F | N#CC(O)(CC1CCC1)[C](F)F + [F] | 126.7 |
| O-H | N#CC([O])(CC1CCC1)C(F)(F)F + [H] | 109.8 |
| C-C | [C]#N + O[C](CC1CCC1)C(F)(F)F | 108.7 |
| C-H | N#CC(O)([CH]C1CCC1)C(F)(F)F + [H] | 100.7 |
| C-H | N#CC(O)(CC1[CH]CC1)C(F)(F)F + [H] | 100.5 |
| C-H | N#CC(O)(CC1C[CH]C1)C(F)(F)F + [H] | 100.3 |
| C-H | N#CC(O)(C[C]1CCC1)C(F)(F)F + [H] | 98.3 |
| C-C | [CH2]C(O)(C#N)C(F)(F)F + [CH]1CCC1 | 94.0 |
| C-O | N#C[C](CC1CCC1)C(F)(F)F + [OH] | 86.0 |
| C-C | N#C[C](O)C(F)(F)F + [CH2]C1CCC1 | 81.5 |
| C-C | N#C[C](O)CC1CCC1 + F[C](F)F | 81.2 |

N#CC(O)(CC=O)c1ccc(C(F)(F)F)cc1

| bond | radicals formed | enthalpy of homolysis (kcal/mol) |
| --- | --- | --- |
| C-F | N#CC(O)(CC=O)c1ccc([C](F)F)cc1 + [F] | 118.9 |
| C-H | N#CC(O)(CC=O)c1c[c]c(C(F)(F)F)cc1 + [H] | 114.5 |
| C-H | N#CC(O)(CC=O)c1[c]cc(C(F)(F)F)cc1 + [H] | 113.6 |
| O-H | N#CC([O])(CC=O)c1ccc(C(F)(F)F)cc1 + [H] | 111.9 |
| C-C | N#CC(O)(CC=O)c1cc[c]cc1 + F[C](F)F | 110.3 |
| C-C | [C]#N + O=CC[C](O)c1ccc(C(F)(F)F)cc1 | 98.3 |
| C-H | N#CC(O)([CH]C=O)c1ccc(C(F)(F)F)cc1 + [H] | 95.1 |
| C-H | N#CC(O)(C[C]=O)c1ccc(C(F)(F)F)cc1 + [H] | 90.9 |
| C-C | N#C[C](O)CC=O + FC(F)(F)c1cc[c]cc1 | 89.2 |
| C-C | [CH2]C(O)(C#N)c1ccc(C(F)(F)F)cc1 + [CH]=O | 86.0 |
| C-O | N#C[C](CC=O)c1ccc(C(F)(F)F)cc1 + [OH] | 77.9 |
| C-C | N#C[C](O)c1ccc(C(F)(F)F)cc1 + [CH2]C=O | 61.8 |

N#CC(O)(CCCO)Oc1ccccc1

| bond | radicals formed | enthalpy of homolysis (kcal/mol) |
| --- | --- | --- |
| C-H | N#CC(O)(CCCO)Oc1[c]cccc1 + [H] | 113.2 |
| C-H | N#CC(O)(CCCO)Oc1c[c]ccc1 + [H] | 113.0 |
| C-H | N#CC(O)(CCCO)Oc1cc[c]cc1 + [H] | 112.6 |
| C-C | [C]#N + OCCC[C](O)Oc1ccccc1 | 110.1 |
| O-H | N#CC([O])(CCCO)Oc1ccccc1 + [H] | 108.9 |
| O-H | N#CC(O)(CCC[O])Oc1ccccc1 + [H] | 105.3 |
| C-O | N#CC([O])(O)CCCO + [c]1ccccc1 | 102.0 |
| C-H | N#CC(O)([CH]CCO)Oc1ccccc1 + [H] | 98.4 |
| C-H | N#CC(O)(C[CH]CO)Oc1ccccc1 + [H] | 97.2 |
| C-H | N#CC(O)(CC[CH]O)Oc1ccccc1 + [H] | 95.1 |
| C-O | [CH2]CCC(O)(C#N)Oc1ccccc1 + [OH] | 94.7 |
| C-C | [CH2]C(O)(C#N)Oc1ccccc1 + [CH2]CO | 93.6 |
| C-O | N#C[C](CCCO)Oc1ccccc1 + [OH] | 87.8 |
| C-C | [CH2]CC(O)(C#N)Oc1ccccc1 + [CH2]O | 87.4 |
| C-C | N#C[C](O)Oc1ccccc1 + [CH2]CCO | 83.9 |
| C-O | N#C[C](O)CCCO + [O]c1ccccc1 | 55.0 |

N#CC(O)(CCCO)[N+](=O)[O-]

| bond | radicals formed | enthalpy of homolysis (kcal/mol) |
| --- | --- | --- |
| O-H | N#CC([O])(CCCO)[N+](=O)[O-] + [H] | 111.5 |
| O-H | N#CC(O)(CCC[O])[N+](=O)[O-] + [H] | 106.1 |
| C-H | N#CC(O)([CH]CCO)[N+](=O)[O-] + [H] | 100.5 |
| C-H | N#CC(O)(C[CH]CO)[N+](=O)[O-] + [H] | 96.1 |
| C-H | N#CC(O)(CC[CH]O)[N+](=O)[O-] + [H] | 95.9 |
| C-O | [CH2]CCC(O)(C#N)[N+](=O)[O-] + [OH] | 95.3 |
| C-C | [C]#N + O=[N+]([O-])[C](O)CCCO | 94.9 |
| C-C | [CH2]C(O)(C#N)[N+](=O)[O-] + [CH2]CO | 93.5 |
| C-O | N#C[C](CCCO)[N+](=O)[O-] + [OH] | 88.0 |
| C-C | [CH2]CC(O)(C#N)[N+](=O)[O-] + [CH2]O | 87.8 |
| C-C | N#C[C](O)[N+](=O)[O-] + [CH2]CCO | 78.8 |
| C-N | N#C[C](O)CCCO + O=[N+][O-] | 42.6 |

N#CC(O)(CCN)c1ccc(F)cc1

| bond | radicals formed | enthalpy of homolysis (kcal/mol) |
| --- | --- | --- |
| C-F | N#CC(O)(CCN)c1cc[c]cc1 + [F] | 126.7 |
| C-H | N#CC(O)(CCN)c1c[c]c(F)cc1 + [H] | 115.1 |
| C-H | N#CC(O)(CCN)c1[c]cc(F)cc1 + [H] | 113.2 |
| O-H | N#CC([O])(CCN)c1ccc(F)cc1 + [H] | 111.3 |
| C-H | N#CC(O)([CH]CN)c1ccc(F)cc1 + [H] | 102.1 |
| C-C | [C]#N + NCC[C](O)c1ccc(F)cc1 | 101.2 |
| N-H | N#CC(O)(CC[NH])c1ccc(F)cc1 + [H] | 101.0 |
| C-H | N#CC(O)(C[CH]N)c1ccc(F)cc1 + [H] | 95.0 |
| C-N | [CH2]CC(O)(C#N)c1ccc(F)cc1 + [NH2] | 90.2 |
| C-C | [CH2]C(O)(C#N)c1ccc(F)cc1 + [CH2]N | 89.8 |
| C-C | N#C[C](O)CCN + Fc1cc[c]cc1 | 89.5 |
| C-O | N#C[C](CCN)c1ccc(F)cc1 + [OH] | 79.5 |
| C-C | N#C[C](O)c1ccc(F)cc1 + [CH2]CN | 74.1 |

N#CC(O)(CCO)CC1CCC1

| bond | radicals formed | enthalpy of homolysis (kcal/mol) |
| --- | --- | --- |
| C-C | [C]#N + OCC[C](O)CC1CCC1 | 113.6 |
| O-H | N#CC([O])(CCO)CC1CCC1 + [H] | 110.2 |
| O-H | N#CC(O)(CC[O])CC1CCC1 + [H] | 106.7 |
| C-H | N#CC(O)([CH]CO)CC1CCC1 + [H] | 101.6 |
| C-H | N#CC(O)(CCO)CC1[CH]CC1 + [H] | 100.6 |
| C-H | N#CC(O)(CCO)CC1C[CH]C1 + [H] | 100.4 |
| C-H | N#CC(O)([CH]C1CCC1)CCO + [H] | 100.3 |
| C-H | N#CC(O)(CCO)C[C]1CCC1 + [H] | 98.2 |
| C-O | [CH2]CC(O)(C#N)CC1CCC1 + [OH] | 96.6 |
| C-H | N#CC(O)(C[CH]O)CC1CCC1 + [H] | 95.9 |
| C-C | [CH2]C(O)(C#N)CCO + [CH]1CCC1 | 93.1 |
| C-C | [CH2]C(O)(C#N)CC1CCC1 + [CH2]O | 91.4 |
| C-O | N#C[C](CCO)CC1CCC1 + [OH] | 88.5 |
| C-C | N#C[C](O)CC1CCC1 + [CH2]CO | 80.7 |
| C-C | N#C[C](O)CCO + [CH2]C1CCC1 | 77.6 |